**Bond lengths and angles, calculated (isolated molecules, atoms numbered as in the SMILES, hydrogens last)**

**O/N=C/[C@]12CCCS[C@@H]1C[C@H]1OCCC[C@@H]1CC2**

{"bond": "O1-N2", "length_angstrom": 1.407}
{"bond": "N2=C3", "length_angstrom": 1.273}
{"bond": "C3-C4", "length_angstrom": 1.506}
{"bond": "C4-C5", "length_angstrom": 1.548}
{"bond": "C5-C6", "length_angstrom": 1.522}
{"bond": "C6-C7", "length_angstrom": 1.518}
{"bond": "C7-S8", "length_angstrom": 1.802}
{"bond": "S8-C9", "length_angstrom": 1.823}
{"bond": "C9-C10", "length_angstrom": 1.534}
{"bond": "C10-C11", "length_angstrom": 1.524}
{"bond": "C11-O12", "length_angstrom": 1.423}
{"bond": "O12-C13", "length_angstrom": 1.418}
{"bond": "C13-C14", "length_angstrom": 1.520}
{"bond": "C14-C15", "length_angstrom": 1.525}
{"bond": "C15-C16", "length_angstrom": 1.526}
{"bond": "C16-C17", "length_angstrom": 1.526}
{"bond": "C17-C18", "length_angstrom": 1.526}
{"bond": "C9-C4", "length_angstrom": 1.552}
{"bond": "C16-C11", "length_angstrom": 1.522}
{"bond": "C18-C4", "length_angstrom": 1.540}

{"angle": "O1-N2-C3", "value_degrees": 110.4}
{"angle": "N2-C3-C4", "value_degrees": 120.9}
{"angle": "C3-C4-C5", "value_degrees": 108.6}
{"angle": "C3-C4-C9", "value_degrees": 109.0}
{"angle": "C3-C4-C18", "value_degrees": 111.2}
{"angle": "C5-C4-C9", "value_degrees": 110.5}
{"angle": "C5-C4-C18", "value_degrees": 105.1}
{"angle": "C9-C4-C18", "value_degrees": 112.3}
{"angle": "C4-C5-C6", "value_degrees": 116.5}
{"angle": "C5-C6-C7", "value_degrees": 111.1}
{"angle": "C6-C7-S8", "value_degrees": 111.5}
{"angle": "C7-S8-C9", "value_degrees": 100.6}
{"angle": "S8-C9-C10", "value_degrees": 104.0}
{"angle": "S8-C9-C4", "value_degrees": 112.9}

**O=C(NCc1ccncc1)NC1CCCCC1**

{"bond": "O1=C2", "length_angstrom": 1.220}
{"bond": "C2-N3", "length_angstrom": 1.383}
{"bond": "N3-C4", "length_angstrom": 1.454}
{"bond": "C4-C5", "length_angstrom": 1.507}
{"bond": "C5:C6", "length_angstrom": 1.390}
{"bond": "C6:C7", "length_angstrom": 1.391}
{"bond": "C7:N8", "length_angstrom": 1.334}
{"bond": "N8:C9", "length_angstrom": 1.338}
{"bond": "C9:C10", "length_angstrom": 1.388}
{"bond": "C2-N11", "length_angstrom": 1.370}
{"bond": "N11-C12", "length_angstrom": 1.455}
{"bond": "C12-C13", "length_angstrom": 1.526}
{"bond": "C13-C14", "length_angstrom": 1.525}
{"bond": "C14-C15", "length_angstrom": 1.525}
{"bond": "C15-C16", "length_angstrom": 1.525}
{"bond": "C16-C17", "length_angstrom": 1.525}
{"bond": "C10:C5", "length_angstrom": 1.394}
{"bond": "C17-C12", "length_angstrom": 1.522}

{"angle": "O1-C2-N3", "value_degrees": 122.8}
{"angle": "O1-C2-N11", "value_degrees": 123.2}
{"angle": "N3-C2-N11", "value_degrees": 114.0}
{"angle": "C2-N3-C4", "value_degrees": 118.6}
{"angle": "N3-C4-C5", "value_degrees": 113.1}
{"angle": "C4-C5-C6", "value_degrees": 121.2}
{"angle": "C4-C5-C10", "value_degrees": 121.3}
{"angle": "C6-C5-C10", "value_degrees": 117.5}
{"angle": "C5-C6-C7", "value_degrees": 119.3}
{"angle": "C6-C7-N8", "value_degrees": 123.7}
{"angle": "C7-N8-C9", "value_degrees": 116.6}
{"angle": "N8-C9-C10", "value_degrees": 124.1}
{"angle": "C9-C10-C5", "value_degrees": 118.8}
{"angle": "C2-N11-C12", "value_degrees": 119.7}

**C=C[C@H](CO[C@H]1CCCS1)Oc1nncs1**

{"bond": "C1=C2", "length_angstrom": 1.331}
{"bond": "C2-C3", "length_angstrom": 1.491}
{"bond": "C3-C4", "length_angstrom": 1.522}
{"bond": "C4-O5", "length_angstrom": 1.408}
{"bond": "O5-C6", "length_angstrom": 1.416}
{"bond": "C6-C7", "length_angstrom": 1.515}
{"bond": "C7-C8", "length_angstrom": 1.523}
{"bond": "C8-C9", "length_angstrom": 1.526}
{"bond": "C9-S10", "length_angstrom": 1.829}
{"bond": "C3-O11", "length_angstrom": 1.454}
{"bond": "O11-C12", "length_angstrom": 1.326}
{"bond": "C12:N13", "length_angstrom": 1.297}
{"bond": "N13:N14", "length_angstrom": 1.375}
{"bond": "N14:C15", "length_angstrom": 1.295}
{"bond": "C15:S16", "length_angstrom": 1.726}
{"bond": "S10-C6", "length_angstrom": 1.824}
{"bond": "S16:C12", "length_angstrom": 1.732}

{"angle": "C1-C2-C3", "value_degrees": 123.0}
{"angle": "C2-C3-C4", "value_degrees": 111.2}
{"angle": "C2-C3-O11", "value_degrees": 106.8}
{"angle": "C4-C3-O11", "value_degrees": 107.7}
{"angle": "C3-C4-O5", "value_degrees": 112.9}
{"angle": "C4-O5-C6", "value_degrees": 114.4}
{"angle": "O5-C6-C7", "value_degrees": 107.0}
{"angle": "O5-C6-S10", "value_degrees": 113.1}
{"angle": "C7-C6-S10", "value_degrees": 105.2}
{"angle": "C6-C7-C8", "value_degrees": 105.7}
{"angle": "C7-C8-C9", "value_degrees": 106.6}
{"angle": "C8-C9-S10", "value_degrees": 106.5}
{"angle": "C9-S10-C6", "value_degrees": 93.9}
{"angle": "C3-O11-C12", "value_degrees": 116.4}

**C=C[C@H](CO[C@@H]1CCCS1)Oc1nncs1**

{"bond": "C1=C2", "length_angstrom": 1.330}
{"bond": "C2-C3", "length_angstrom": 1.492}
{"bond": "C3-C4", "length_angstrom": 1.517}
{"bond": "C4-O5", "length_angstrom": 1.413}
{"bond": "O5-C6", "length_angstrom": 1.409}
{"bond": "C6-C7", "length_angstrom": 1.516}
{"bond": "C7-C8", "length_angstrom": 1.524}
{"bond": "C8-C9", "length_angstrom": 1.526}
{"bond": "C9-S10", "length_angstrom": 1.828}
{"bond": "C3-O11", "length_angstrom": 1.452}
{"bond": "O11-C12", "length_angstrom": 1.326}
{"bond": "C12:N13", "length_angstrom": 1.297}
{"bond": "N13:N14", "length_angstrom": 1.376}
{"bond": "N14:C15", "length_angstrom": 1.294}
{"bond": "C15:S16", "length_angstrom": 1.727}
{"bond": "S10-C6", "length_angstrom": 1.828}
{"bond": "S16:C12", "length_angstrom": 1.732}

{"angle": "C1-C2-C3", "value_degrees": 122.6}
{"angle": "C2-C3-C4", "value_degrees": 112.9}
{"angle": "C2-C3-O11", "value_degrees": 105.9}
{"angle": "C4-C3-O11", "value_degrees": 109.0}
{"angle": "C3-C4-O5", "value_degrees": 108.3}
{"angle": "C4-O5-C6", "value_degrees": 114.4}
{"angle": "O5-C6-C7", "value_degrees": 107.0}
{"angle": "O5-C6-S10", "value_degrees": 113.3}
{"angle": "C7-C6-S10", "value_degrees": 105.0}
{"angle": "C6-C7-C8", "value_degrees": 105.5}
{"angle": "C7-C8-C9", "value_degrees": 106.5}
{"angle": "C8-C9-S10", "value_degrees": 106.6}
{"angle": "C9-S10-C6", "value_degrees": 93.8}
{"angle": "C3-O11-C12", "value_degrees": 115.8}

**Sc1ccc2ccc(S)nc2c1**

{"bond": "S1-C2", "length_angstrom": 1.760}
{"bond": "C2:C3", "length_angstrom": 1.417}
{"bond": "C3:C4", "length_angstrom": 1.369}
{"bond": "C4:C5", "length_angstrom": 1.413}
{"bond": "C5:C6", "length_angstrom": 1.415}
{"bond": "C6:C7", "length_angstrom": 1.365}
{"bond": "C7:C8", "length_angstrom": 1.421}
{"bond": "C8-S9", "length_angstrom": 1.761}
{"bond": "C8:N10", "length_angstrom": 1.309}
{"bond": "N10:C11", "length_angstrom": 1.366}
{"bond": "C11:C12", "length_angstrom": 1.412}
{"bond": "C12:C2", "length_angstrom": 1.375}
{"bond": "C11:C5", "length_angstrom": 1.414}

{"angle": "S1-C2-C3", "value_degrees": 116.4}
{"angle": "S1-C2-C12", "value_degrees": 123.3}
{"angle": "C3-C2-C12", "value_degrees": 120.3}
{"angle": "C2-C3-C4", "value_degrees": 120.2}
{"angle": "C3-C4-C5", "value_degrees": 120.7}
{"angle": "C4-C5-C6", "value_degrees": 123.3}
{"angle": "C4-C5-C11", "value_degrees": 119.1}
{"angle": "C6-C5-C11", "value_degrees": 117.7}
{"angle": "C5-C6-C7", "value_degrees": 119.5}
{"angle": "C6-C7-C8", "value_degrees": 118.3}
{"angle": "C7-C8-S9", "value_degrees": 116.9}
{"angle": "C7-C8-N10", "value_degrees": 124.4}
{"angle": "S9-C8-N10", "value_degrees": 118.7}
{"angle": "C8-N10-C11", "value_degrees": 117.6}

**CS(=O)(=O)c1csc(C(F)(F)F)n1**

{"bond": "C1-S2", "length_angstrom": 1.761}
{"bond": "S2=O3", "length_angstrom": 1.432}
{"bond": "S2=O4", "length_angstrom": 1.428}
{"bond": "S2-C5", "length_angstrom": 1.766}
{"bond": "C5:C6", "length_angstrom": 1.364}
{"bond": "C6:S7", "length_angstrom": 1.703}
{"bond": "S7:C8", "length_angstrom": 1.720}
{"bond": "C8-C9", "length_angstrom": 1.504}
{"bond": "C9-F10", "length_angstrom": 1.330}
{"bond": "C9-F11", "length_angstrom": 1.337}
{"bond": "C9-F12", "length_angstrom": 1.327}
{"bond": "C8:N13", "length_angstrom": 1.298}
{"bond": "N13:C5", "length_angstrom": 1.365}

{"angle": "C1-S2-O3", "value_degrees": 109.5}
{"angle": "C1-S2-O4", "value_degrees": 108.3}
{"angle": "C1-S2-C5", "value_degrees": 102.5}
{"angle": "O3-S2-O4", "value_degrees": 120.7}
{"angle": "O3-S2-C5", "value_degrees": 105.8}
{"angle": "O4-S2-C5", "value_degrees": 108.4}
{"angle": "S2-C5-C6", "value_degrees": 123.0}
{"angle": "S2-C5-N13", "value_degrees": 120.4}
{"angle": "C6-C5-N13", "value_degrees": 116.6}
{"angle": "C5-C6-S7", "value_degrees": 109.4}
{"angle": "C6-S7-C8", "value_degrees": 89.0}
{"angle": "S7-C8-C9", "value_degrees": 121.9}
{"angle": "S7-C8-N13", "value_degrees": 116.0}
{"angle": "C9-C8-N13", "value_degrees": 122.2}